Electron affinities of radicals, computed (isolated molecules, 298.15 K, machine-learned potential, ±2 kJ/mol)

radical,anion,electron affinity (kJ/mol)
CC(C)C1CC1c1ccc([NH])cc1,CC(C)C1CC1c1ccc([NH-])cc1,150.8
[CH2]C(=O)ONC(=S)NC(C)(C)C,[CH2-]C(=O)ONC(=S)NC(C)(C)C,259.4
CC(=O)O[N]C(=S)NC(C)(C)C,CC(=O)O[N-]C(=S)NC(C)(C)C,296.3
CC(=O)ONC(=S)[N]C(C)(C)C,CC(=O)ONC(=S)[N-]C(C)(C)C,322.8